Enthalpies of homolysis (calculated, gas phase, 298.15 K, some bonds left out, machine-learned potential, ±2 kJ/mol)

CC(=O)CCN(C)C=O

bond: radicals formed, enthalpy of homolysis (kJ/mol)
C-C: [CH2]C(C)=O + [CH2]N(C)C=O, 329.1
C-C: methyl radical ([CH3]) + CN(C=O)CC[C]=O, 358.3
C-C: acetyl radical (C[C]=O) + [CH2]CN(C)C=O, 358.4
C-N: CC(=O)CC[N]C=O + methyl radical ([CH3]), 392.8
C-H: CC(=O)[CH]CN(C)C=O + hydrogen atom ([H]), 392.9
C-H: [CH2]N(C=O)CCC(C)=O + hydrogen atom ([H]), 393.5
C-H: CC(=O)C[CH]N(C)C=O + hydrogen atom ([H]), 394.4
C-H: CC(=O)CCN(C)[C]=O + hydrogen atom ([H]), 395.9
C-N: C[N]CCC(C)=O + formyl radical ([CH]=O), 396.4
C-N: [CH2]CC(C)=O + C[N]C=O, 396.7
C-H: [CH2]C(=O)CCN(C)C=O + hydrogen atom ([H]), 403.6

C#CC1CC(=O)N(C)C1

C-H: C#C[C]1CC(=O)N(C)C1 + hydrogen atom ([H]), 361.0
C-H: C#CC1CC(=O)N([CH2])C1 + hydrogen atom ([H]), 390.6
C-H: C#CC1[CH]N(C)C(=O)C1 + hydrogen atom ([H]), 391.0
C-N: C#CC1C[N]C(=O)C1 + methyl radical ([CH3]), 393.6
C-H: C#CC1[CH]C(=O)N(C)C1 + hydrogen atom ([H]), 405.2
C-C: [C]#C + CN1C[CH]CC1=O, 511.3
C-H: [C]#CC1CC(=O)N(C)C1 + hydrogen atom ([H]), 558.7

O=C(OCOc1ccccc1)c1nnsc1C(=O)CB(O)O

C-O: [CH2]OC(=O)c1nnsc1C(=O)CB(O)O + phenoxy radical ([O]c1ccccc1), 298.8
C-C: O=[C]c1snnc1C(=O)OCOc1ccccc1 + [CH2]B(O)O, 334.9
C-H: O=C(OCOc1ccccc1)c1nnsc1C(=O)[CH]B(O)O + hydrogen atom ([H]), 387.1
C-O: [O]C(=O)c1nnsc1C(=O)CB(O)O + [CH2]Oc1ccccc1, 395.4
C-O: O=[C]c1nnsc1C(=O)CB(O)O + [O]COc1ccccc1, 419.3
C-B: [CH2]C(=O)c1snnc1C(=O)OCOc1ccccc1 + O[B]O, 423.0
C-C: O=C(OCOc1ccccc1)c1[c]snn1 + O=[C]CB(O)O, 423.6
C-O: [O]COC(=O)c1nnsc1C(=O)CB(O)O + phenyl radical ([c]1ccccc1), 425.2
C-C: O=[C]OCOc1ccccc1 + O=C(CB(O)O)c1[c]nns1, 449.0
C-H: O=C(OCOc1c[c]ccc1)c1nnsc1C(=O)CB(O)O + hydrogen atom ([H]), 473.5
C-H: O=C(OCOc1cc[c]cc1)c1nnsc1C(=O)CB(O)O + hydrogen atom ([H]), 476.5
C-H: O=C(OCOc1[c]cccc1)c1nnsc1C(=O)CB(O)O + hydrogen atom ([H]), 481.7
O-H: [O]B(O)CC(=O)c1snnc1C(=O)OCOc1ccccc1 + hydrogen atom ([H]), 487.8
B-O: O=C(OCOc1ccccc1)c1nnsc1C(=O)C[B]O + hydroxyl radical ([OH]), 628.3

COCN=CCCl

C-Cl: [CH2]C=NCOC + chlorine atom ([Cl]), 303.2
C-N: [CH2]OC + [N]=CCCl, 318.5
C-O: methoxy radical (C[O]) + [CH2]N=CCCl, 318.9
C-H: CO[CH]N=CCCl + hydrogen atom ([H]), 324.7
C-O: methyl radical ([CH3]) + [O]CN=CCCl, 347.6
C-H: COCN=C[CH]Cl + hydrogen atom ([H]), 364.6
C-C: [CH]=NCOC + [CH2]Cl, 370.3
C-H: [CH2]OCN=CCCl + hydrogen atom ([H]), 403.4
C-H: COCN=[C]CCl + hydrogen atom ([H]), 410.0

CC(C)CC=CC(=O)Cc1ccccc1

C-C: CC(C)CC=C[C]=O + benzyl radical ([CH2]c1ccccc1), 299.9
C-C: isopropyl radical (C[CH]C) + [CH2]C=CC(=O)Cc1ccccc1, 300.1
C-H: CC(C)[CH]C=CC(=O)Cc1ccccc1 + hydrogen atom ([H]), 349.0
C-H: CC(C)CC=CC(=O)[CH]c1ccccc1 + hydrogen atom ([H]), 354.3
C-C: methyl radical ([CH3]) + C[CH]CC=CC(=O)Cc1ccccc1, 372.3
C-H: C[C](C)CC=CC(=O)Cc1ccccc1 + hydrogen atom ([H]), 405.4
C-C: [CH2]C(=O)C=CCC(C)C + phenyl radical ([c]1ccccc1), 409.9
C-C: [CH]=CCC(C)C + O=[C]Cc1ccccc1, 411.4
C-H: [CH2]C(C)CC=CC(=O)Cc1ccccc1 + hydrogen atom ([H]), 425.9
C-C: [CH2]C(C)C + [CH]=CC(=O)Cc1ccccc1, 431.6
C-H: CC(C)C[C]=CC(=O)Cc1ccccc1 + hydrogen atom ([H]), 444.7
C-H: CC(C)CC=[C]C(=O)Cc1ccccc1 + hydrogen atom ([H]), 453.7
C-H: CC(C)CC=CC(=O)Cc1c[c]ccc1 + hydrogen atom ([H]), 471.4
C-H: CC(C)CC=CC(=O)Cc1[c]cccc1 + hydrogen atom ([H]), 472.6
C-H: CC(C)CC=CC(=O)Cc1cc[c]cc1 + hydrogen atom ([H]), 472.7

C(#CCc1ccccc1)COc1ccccc1

C-O: [CH2]C#CCc1ccccc1 + phenoxy radical ([O]c1ccccc1), 227.3
C-H: C(#CCOc1ccccc1)[CH]c1ccccc1 + hydrogen atom ([H]), 331.8
C-H: C(#CCc1ccccc1)[CH]Oc1ccccc1 + hydrogen atom ([H]), 360.5
C-C: [CH2]C#CCOc1ccccc1 + phenyl radical ([c]1ccccc1), 386.7
C-O: [O]CC#CCc1ccccc1 + phenyl radical ([c]1ccccc1), 432.7
C-H: C(#CCc1c[c]ccc1)COc1ccccc1 + hydrogen atom ([H]), 471.0
C-H: C(#CCc1ccccc1)COc1c[c]ccc1 + hydrogen atom ([H]), 471.0
C-H: C(#CCc1ccccc1)COc1[c]cccc1 + hydrogen atom ([H]), 471.4
C-H: C(#CCc1cc[c]cc1)COc1ccccc1 + hydrogen atom ([H]), 472.2
C-H: C(#CCc1ccccc1)COc1cc[c]cc1 + hydrogen atom ([H]), 475.3
C-H: C(#CCc1[c]cccc1)COc1ccccc1 + hydrogen atom ([H]), 475.4
C-C: [C]#CCOc1ccccc1 + benzyl radical ([CH2]c1ccccc1), 476.7
C-C: [C]#CCc1ccccc1 + [CH2]Oc1ccccc1, 508.6

Cc1cccc(F)c1

C-H: [CH2]c1cccc(F)c1 + hydrogen atom ([H]), 375.4
C-C: methyl radical ([CH3]) + Fc1c[c]ccc1, 433.3
C-H: Cc1c[c]cc(F)c1 + hydrogen atom ([H]), 472.1
C-H: Cc1[c]ccc(F)c1 + hydrogen atom ([H]), 475.0
C-H: Cc1[c]c(F)ccc1 + hydrogen atom ([H]), 481.5
C-H: Cc1cc[c]c(F)c1 + hydrogen atom ([H]), 483.1
C-F: Cc1c[c]ccc1 + fluorine atom ([F]), 529.6

CC(=O)CC#[N+][O-]

C-C: acetyl radical (C[C]=O) + [CH2]C#[N+][O-], 284.7
C-H: CC(=O)[CH]C#[N+][O-] + hydrogen atom ([H]), 341.4
C-C: methyl radical ([CH3]) + O=[C]CC#[N+][O-], 365.3
C-C: [CH2]C(C)=O + [C]#[N+][O-], 370.1
C-H: [CH2]C(=O)CC#[N+][O-] + hydrogen atom ([H]), 401.7